Calculated acidities (isolated molecules, 298.15 K, from a machine-learned potential, ±2 kJ/mol)

CS(=O)(=O)CC=NCC(F)(F)F

| ion formed | atom | deprotonation enthalpy (kJ/mol) |
| --- | --- | --- |
| CS(=O)(=O)[CH-]C=NCC(F)(F)F | C | 1402.2 |
| [CH2-]S(=O)(=O)CC=NCC(F)(F)F | C | 1492.5 |

CS(=O)(=O)C(O)CC=O

| ion formed | atom | deprotonation enthalpy (kJ/mol) |
| --- | --- | --- |
| CS(=O)(=O)C(O)[CH-]C=O | C | 1416.4 |
| CS(=O)(=O)C([O-])CC=O | O | 1423.4 |
| [CH2-]S(=O)(=O)C(O)CC=O | C | 1486.5 |
| CS(=O)(=O)[C-](O)CC=O | C | 1515.2 |

CC(=O)NC1CCCC1c1ccccc1

| ion formed | atom | deprotonation enthalpy (kJ/mol) |
| --- | --- | --- |
| CC(=O)[N-]C1CCCC1c1ccccc1 | N | 1484.2 |
| [CH2-]C(=O)NC1CCCC1c1ccccc1 | C | 1560.4 |

CC(=O)NC1COC(C=O)C1

| ion formed | atom | deprotonation enthalpy (kJ/mol) |
| --- | --- | --- |
| CC(=O)[N-]C1COC(C=O)C1 | N | 1462.7 |
| CC(=O)NC1CO[C-](C=O)C1 | C | 1496.1 |
| [CH2-]C(=O)NC1COC(C=O)C1 | C | 1546.5 |

C#Cc1cccc(C(=O)NCS)c1

| ion formed | atom | deprotonation enthalpy (kJ/mol) |
| --- | --- | --- |
| C#Cc1cccc(C(=O)NC[S-])c1 | S | 1426.1 |
| C#Cc1cccc(C(=O)[N-]CS)c1 | N | 1431.2 |
| [C-]#Cc1cccc(C(=O)NCS)c1 | C | 1523.2 |

CC(C)c1ccc(Br)[nH]1

| ion formed | atom | deprotonation enthalpy (kJ/mol) |
| --- | --- | --- |
| CC(C)c1ccc(Br)[n-]1 | N | 1442.7 |

CC(=O)OCC=CC1CCC1

| ion formed | atom | deprotonation enthalpy (kJ/mol) |
| --- | --- | --- |
| [CH2-]C(=O)OCC=CC1CCC1 | C | 1551.6 |

O=[N+]([O-])c1nc(O)cs1

| ion formed | atom | deprotonation enthalpy (kJ/mol) |
| --- | --- | --- |
| O=[N+]([O-])c1nc([O-])cs1 | O | 1383.6 |

CC(=O)NCC=NCOC(C)=O

| ion formed | atom | deprotonation enthalpy (kJ/mol) |
| --- | --- | --- |
| CC(=O)[N-]CC=NCOC(C)=O | N | 1492.0 |
| [CH2-]C(=O)OCN=CCNC(C)=O | C | 1503.1 |
| [CH2-]C(=O)NCC=NCOC(C)=O | C | 1563.0 |